Bond strengths of CCCC=CC(=O)CBr (calculated, gas phase, 298.15 K, ±0.5 kcal/mol):

bond	radicals formed	bond dissociation enthalpy (kcal/mol)
C-Br	[CH2]C(=O)C=CCCC + bromine atom, [Br]	62.6
C-C	ethyl radical, [CH2]C + [CH2]C=CC(=O)CBr	71.5
C-C	CCCC=C[C]=O + [CH2]Br	80.7
C-H	CC[CH]C=CC(=O)CBr + hydrogen atom, [H]	81.2
C-C	methyl radical, [CH3] + [CH2]CC=CC(=O)CBr	90.3
C-H	CCCC=CC(=O)[CH]Br + hydrogen atom, [H]	92.7
C-C	[CH]=CCCC + O=[C]CBr	96.6
C-H	C[CH]CC=CC(=O)CBr + hydrogen atom, [H]	99.1
C-H	[CH2]CCC=CC(=O)CBr + hydrogen atom, [H]	101.6
C-C	[CH2]CC + [CH]=CC(=O)CBr	102.2
C-H	CCC[C]=CC(=O)CBr + hydrogen atom, [H]	107.1
C-H	CCCC=[C]C(=O)CBr + hydrogen atom, [H]	109.1